Molecules relaxed and distorted: computed positions (Å); atoms in the order of the SMILES, hydrogens last

CN(C)CC(=O)OCBr

0.404 eV higher:
atom  x (Å)   y (Å)   z (Å)
C1    -2.025  0.679   0.834
N2    -1.176  1.211   -0.130
C3    -1.484  0.798   -1.536
C4    0.256   0.975   0.134
C5    0.746   -0.406  0.229
O6    0.196   -1.406  -0.130
O7    2.009   -0.456  0.648
C8    2.663   -1.715  0.659
Br9   3.506   -2.042  -1.100
H10   -1.759  0.992   1.823
H11   -2.008  -0.464  0.880
H12   -3.066  0.942   0.597
H13   -2.536  1.167   -1.742
H14   -1.439  -0.271  -1.661
H15   -0.779  1.275   -2.224
H16   0.504   1.439   1.106
H17   0.897   1.530   -0.586
H18   3.454   -1.643  1.403
H19   1.923   -2.539  0.804

Relaxed:
atom  x (Å)   y (Å)   z (Å)
C1    -2.025  0.634   0.827
N2    -1.123  1.195   -0.163
C3    -1.482  0.807   -1.518
C4    0.263   0.998   0.154
C5    0.757   -0.437  0.197
O6    0.161   -1.420  -0.139
O7    2.035   -0.464  0.684
C8    2.665   -1.712  0.656
Br9   3.508   -2.030  -1.068
H10   -1.752  1.003   1.815
H11   -2.022  -0.461  0.844
H12   -3.038  0.971   0.610
H13   -2.487  1.170   -1.730
H14   -1.459  -0.276  -1.678
H15   -0.797  1.278   -2.222
H16   0.492   1.449   1.121
H17   0.886   1.513   -0.582
H18   3.460   -1.693  1.388
H19   1.961   -2.521  0.804

CC(=O)OC/C=C\c1ccc(C#N)cc1

4.694 eV higher:
atom  x (Å)   y (Å)   z (Å)
C1    -2.513  1.201   -3.365
C2    -0.960  0.639   -3.165
O3    -0.419  -0.063  -4.117
O4    -0.534  0.939   -2.013
C5    0.850   0.426   -1.819
C6    1.046   -1.065  -1.547
C7    0.932   -1.712  -0.387
C8    0.697   -0.830  0.911
C9    1.404   -1.398  2.114
C10   1.377   -0.781  3.312
C11   0.472   0.441   3.462
C12   0.457   0.975   4.718
N13   0.307   1.383   5.674
C14   -0.225  0.835   2.364
C15   -0.084  0.179   1.200
H16   -3.176  0.428   -2.817
H17   -2.677  2.041   -3.131
H18   -2.895  1.017   -4.416
H19   1.167   1.008   -0.938
H20   1.381   0.600   -2.763
H21   1.070   -1.670  -2.451
H22   0.948   -2.793  -0.232
H23   1.970   -2.364  1.866
H24   1.790   -1.291  4.202
H25   -0.941  1.534   2.546
H26   -0.576  0.613   0.322

Relaxed:
atom  x (Å)   y (Å)   z (Å)
C1    -2.509  1.049   -3.324
C2    -1.092  0.572   -3.223
O3    -0.496  -0.041  -4.070
O4    -0.554  0.905   -2.033
C5    0.802   0.444   -1.828
C6    0.869   -1.026  -1.560
C7    0.839   -1.597  -0.349
C8    0.684   -0.932  0.953
C9    1.363   -1.457  2.059
C10   1.265   -0.867  3.307
C11   0.463   0.264   3.473
C12   0.359   0.884   4.763
N13   0.279   1.383   5.805
C14   -0.244  0.783   2.389
C15   -0.137  0.186   1.141
H16   -3.133  0.434   -2.677
H17   -2.589  2.077   -2.985
H18   -2.849  0.954   -4.350
H19   1.158   1.022   -0.981
H20   1.383   0.690   -2.713
H21   0.979   -1.663  -2.427
H22   0.975   -2.673  -0.300
H23   1.982   -2.336  1.931
H24   1.800   -1.273  4.153
H25   -0.882  1.644   2.530
H26   -0.715  0.574   0.315